Dissociation curves (calculated, gas phase, molecules kept rigid in the shapes that they have in contact, zero with the same shapes far apart, machine-learned potential, ±0.1 kcal/mol)

C[C@@H](Cl)CO and COC=O (methyl formate), C···O:

distance (Å): interaction energy (kcal/mol)
2.79: -3.0
2.99: -5.0
3.19: -5.5
3.39: -5.2
3.59: -4.7
3.89: -3.7
4.19: -2.9
4.69: -1.9
5.19: -1.3
6.19: -0.6
7.19: -0.4
9.19: -0.2

N=CCS and c1cc[nH]c1 (pyrrole), N···H:

1.60: -3.1
1.80: -7.0
2.00: -7.9
2.20: -7.4
2.40: -6.5
2.70: -5.0
3.00: -3.8
3.50: -2.4
4.00: -1.5
5.00: -0.7
6.00: -0.4
8.00: -0.2

ClC(Cl)Cl (chloroform) and C1=CCC=C1 (cyclopentadiene), Cl···C:

3.43: -2.3
3.63: -4.5
3.83: -5.0
4.03: -4.7
4.23: -4.1
4.53: -3.2
4.83: -2.4
5.33: -1.4
5.83: -0.9
6.83: -0.4
7.83: -0.2
9.83: -0.1

c1ccncc1 (pyridine) and O=CC=O (glyoxal), N···C:

2.21: -4.6
2.41: -7.6
2.61: -8.3
2.81: -7.9
3.01: -7.1
3.31: -5.5
3.61: -4.2
4.11: -2.6
4.61: -1.6
5.61: -0.7
6.61: -0.3
8.61: -0.1

NNCC(=O)O and CO (methanol), N···H:

1.50: -2.9
1.70: -8.2
1.90: -9.3
2.10: -8.7
2.30: -7.5
2.60: -5.6
2.90: -4.0
3.40: -2.3
3.90: -1.4
4.90: -0.6
5.90: -0.3
7.90: -0.1

CC(=O)SC[SiH3] and COC=O (methyl formate), S···C:

3.07: -2.6
3.27: -5.5
3.47: -6.1
3.67: -5.7
3.87: -5.0
4.17: -3.8
4.47: -2.8
4.97: -1.7
5.47: -1.0
6.47: -0.4
7.47: -0.2
9.47: -0.1